Calculated conformers (isolated molecules, atoms numbered as in the SMILES, hydrogens last, ±0.1 kcal/mol)

C/C=C/C=C/C=C/C1CC1:

conformer: shape, relative energy (kcal/mol)
1: C2-C3-C4-C5 -180°; C4-C5-C6-C7 -179°; C6-C7-C8-C9 20°, 0.00
2: C2-C3-C4-C5 -180°; C4-C5-C6-C7 29°; C6-C7-C8-C9 89°, 3.04
3: C2-C3-C4-C5 32°; C4-C5-C6-C7 32°; C6-C7-C8-C9 18°, 6.05

C/C=C/C=C/C=C\C1CC1:

1: C2-C3-C4-C5 -180°; C4-C5-C6-C7 179°; C6-C7-C8-C9 146°, 0.00
2: C2-C3-C4-C5 -180°; C4-C5-C6-C7 180°; C6-C7-C8-C9 36°, 1.15
3: C2-C3-C4-C5 -179°; C4-C5-C6-C7 36°; C6-C7-C8-C9 -131°, 1.26
4: C2-C3-C4-C5 28°; C4-C5-C6-C7 -179°; C6-C7-C8-C9 -75°, 3.13
5: C2-C3-C4-C5 -28°; C4-C5-C6-C7 -180°; C6-C7-C8-C9 36°, 4.28

C/C=C/C=C/C=C/CC:

1: C2-C3-C4-C5 180°; C4-C5-C6-C7 -180°; C6-C7-C8-C9 -118°, 0.00
2: C2-C3-C4-C5 -180°; C4-C5-C6-C7 180°; C6-C7-C8-C9 0°, 0.15
3: C2-C3-C4-C5 -180°; C4-C5-C6-C7 29°; C6-C7-C8-C9 -120°, 3.14
4: C2-C3-C4-C5 180°; C4-C5-C6-C7 -29°; C6-C7-C8-C9 -118°, 3.15
5: C2-C3-C4-C5 -31°; C4-C5-C6-C7 -34°; C6-C7-C8-C9 -120°, 6.19

C/C=C/C=C\C=C\CC:

1: C2-C3-C4-C5 -180°; C4-C5-C6-C7 -180°; C6-C7-C8-C9 -118°, 0.00
2: C2-C3-C4-C5 180°; C4-C5-C6-C7 180°; C6-C7-C8-C9 0°, 0.09
3: C2-C3-C4-C5 -175°; C4-C5-C6-C7 42°; C6-C7-C8-C9 118°, 3.11
4: C2-C3-C4-C5 -175°; C4-C5-C6-C7 41°; C6-C7-C8-C9 -119°, 3.18
5: C2-C3-C4-C5 42°; C4-C5-C6-C7 -176°; C6-C7-C8-C9 -120°, 3.21

C/C=C/C=C/C=C\CC#N:

1: C2-C3-C4-C5 179°; C4-C5-C6-C7 180°; C6-C7-C8-C9 -122°, 0.00
2: C2-C3-C4-C5 -178°; C4-C5-C6-C7 42°; C6-C7-C8-C9 -100°, 1.96
3: C2-C3-C4-C5 179°; C4-C5-C6-C7 -40°; C6-C7-C8-C9 -142°, 2.61
4: C2-C3-C4-C5 -30°; C4-C5-C6-C7 -180°; C6-C7-C8-C9 -122°, 3.18

C/C=C/C=C\C=C/CC#N:

1: C2-C3-C4-C5 -180°; C4-C5-C6-C7 -178°; C6-C7-C8-C9 -118°, 0.00
2: C2-C3-C4-C5 173°; C4-C5-C6-C7 -54°; C6-C7-C8-C9 118°, 0.47
3: C2-C3-C4-C5 175°; C4-C5-C6-C7 -54°; C6-C7-C8-C9 -134°, 1.41
4: C2-C3-C4-C5 -41°; C4-C5-C6-C7 171°; C6-C7-C8-C9 -129°, 3.00
5: C2-C3-C4-C5 -41°; C4-C5-C6-C7 170°; C6-C7-C8-C9 115°, 3.00